Conformers (calculated, gas phase, atoms numbered as in the SMILES, hydrogens last, machine-learned potential, ±0.4 kJ/mol)

COC(=O)/C=C/C(=O)COc1ccccc1

| conformer | shape | energy above the lowest (kJ/mol) |
| --- | --- | --- |
| 1 | C1-O2-C3-O4 0°; O2-C3-C5-C6 178°; C5-C6-C7-O8 -6°; C6-C7-C9-O10 -25°; C7-C9-O10-C11 -69° | 0.0 |
| 2 | C1-O2-C3-O4 0°; O2-C3-C5-C6 177°; C5-C6-C7-O8 -9°; C6-C7-C9-O10 -25°; C7-C9-O10-C11 -68° | 0.2 |
| 3 | C1-O2-C3-O4 0°; O2-C3-C5-C6 179°; C5-C6-C7-O8 168°; C6-C7-C9-O10 -37°; C7-C9-O10-C11 -68° | 2.2 |
| 4 | C1-O2-C3-O4 -1°; O2-C3-C5-C6 180°; C5-C6-C7-O8 -3°; C6-C7-C9-O10 -22°; C7-C9-O10-C11 179° | 3.3 |

COC(=O)/C=C/C(=O)CS

| conformer | shape | energy above the lowest (kJ/mol) |
| --- | --- | --- |
| 1 | C1-O2-C3-O4 1°; O2-C3-C5-C6 4°; C5-C6-C7-O8 -2°; C6-C7-C9-S10 69°; C7-C9-S10-H18 61° | 0.0 |
| 2 | C1-O2-C3-O4 0°; O2-C3-C5-C6 -179°; C5-C6-C7-O8 -177°; C6-C7-C9-S10 -81°; C7-C9-S10-H18 -60° | 0.5 |
| 3 | C1-O2-C3-O4 0°; O2-C3-C5-C6 -180°; C5-C6-C7-O8 -180°; C6-C7-C9-S10 178°; C7-C9-S10-H18 4° | 1.7 |
| 4 | C1-O2-C3-O4 1°; O2-C3-C5-C6 0°; C5-C6-C7-O8 -179°; C6-C7-C9-S10 178°; C7-C9-S10-H18 3° | 3.2 |
| 5 | C1-O2-C3-O4 0°; O2-C3-C5-C6 -179°; C5-C6-C7-O8 1°; C6-C7-C9-S10 127°; C7-C9-S10-H18 49° | 4.8 |

COC(=O)/C=C/C(=O)Cc1cccs1

| conformer | shape | energy above the lowest (kJ/mol) |
| --- | --- | --- |
| 1 | C1-O2-C3-O4 0°; O2-C3-C5-C6 -179°; C5-C6-C7-O8 0°; C6-C7-C9-C10 57°; C7-C9-C10-C11 -112° | 0.0 |
| 2 | C1-O2-C3-O4 0°; O2-C3-C5-C6 180°; C5-C6-C7-O8 2°; C6-C7-C9-C10 -62°; C7-C9-C10-C11 -59° | 0.4 |
| 3 | C1-O2-C3-O4 0°; O2-C3-C5-C6 179°; C5-C6-C7-O8 -180°; C6-C7-C9-C10 -75°; C7-C9-C10-C11 -47° | 1.5 |
| 4 | C1-O2-C3-O4 0°; O2-C3-C5-C6 -1°; C5-C6-C7-O8 0°; C6-C7-C9-C10 -53°; C7-C9-C10-C11 114° | 2.9 |
| 5 | C1-O2-C3-O4 0°; O2-C3-C5-C6 -2°; C5-C6-C7-O8 180°; C6-C7-C9-C10 -78°; C7-C9-C10-C11 -48° | 3.3 |

COC(=O)/C=C\C(=O)Cc1cccs1

| conformer | shape | energy above the lowest (kJ/mol) |
| --- | --- | --- |
| 1 | C1-O2-C3-O4 0°; O2-C3-C5-C6 176°; C5-C6-C7-O8 114°; C6-C7-C9-C10 -17°; C7-C9-C10-C11 107° | 0.0 |
| 2 | C1-O2-C3-O4 1°; O2-C3-C5-C6 175°; C5-C6-C7-O8 -100°; C6-C7-C9-C10 56°; C7-C9-C10-C11 -104° | 0.9 |
| 3 | C1-O2-C3-O4 0°; O2-C3-C5-C6 178°; C5-C6-C7-O8 -104°; C6-C7-C9-C10 57°; C7-C9-C10-C11 74° | 1.1 |
| 4 | C1-O2-C3-O4 0°; O2-C3-C5-C6 179°; C5-C6-C7-O8 -104°; C6-C7-C9-C10 61°; C7-C9-C10-C11 78° | 1.1 |